**Isomers (computed, gas phase, 298.15 K)**

C9H17N3O2S (±0.2 kcal/mol)

isomer,enthalpy above the lowest of these (kcal/mol)
NS(=O)(=O)[C@H]1C[C@H]2[C@H]3NCC[C@H]3N[C@H]2C1,0.0
NS(=O)(=O)[C@H]1C[C@H]2[C@@H]3NCC[C@@H]3N[C@@H]2C1,6.9
NS(=O)(=O)[C@H]1C[C@H]2[C@@H]3NCC[C@H]3N[C@H]2C1,11.6
NS(=O)(=O)[C@H]1C[C@H]2[C@@H]3NCC[C@H]3N[C@@H]2C1,22.6

C3H7NO5 (±0.4 kcal/mol)

isomer,enthalpy above the lowest of these (kcal/mol)
O=[N+]([O-])C(O)(O)CCO,0.0
O=[N+]([O-])CC(O)(O)CO,1.8
O=[N+]([O-])COCOCO,22.5

C9H11O2P (±0.5 kcal/mol)

isomer,enthalpy above the lowest of these (kcal/mol)
CP(C)(=O)c1cccc(C=O)c1,0.0
CP(C)c1ccc(C(=O)O)cc1,13.8
O=C(O)C[P@H]Cc1ccccc1,18.8
Cc1ccc([P@H]CC(=O)O)cc1,19.0
COc1ccc([P@H]CC=O)cc1,53.0

C12H15NO4 (±0.3 kcal/mol)

isomer,enthalpy above the lowest of these (kcal/mol)
O=[N+]([O-])c1ccc(C[C@H](O)[C@@H](O)C2CC2)cc1,0.0
O=[N+]([O-])c1ccc(C[C@H](O)[C@H](O)C2CC2)cc1,1.8

C6H9FO (±0.18 kcal/mol)

isomer,enthalpy above the lowest of these (kcal/mol)
C=C(C)[C@H](O)/C=C/F,0.0
C=C(C)[C@H](O)/C=C\F,0.3

C15H25N3O5S (±0.3 kcal/mol)

isomer,enthalpy above the lowest of these (kcal/mol)
C=C[C@H]1CCOC[C@@]1(NC(=O)OC[C@H]1CCCCSCN1)[N+](=O)[O-],0.0
C=C[C@H]1CCOC[C@]1(NC(=O)OC[C@H]1CCCCSCN1)[N+](=O)[O-],1.1
C=C[C@H]1CCOC[C@@]1(NC(=O)OC[C@@H]1CCCCSCN1)[N+](=O)[O-],3.7